**Tautomeric equilibria (calculated, isolated molecules, 298.15 K, from a machine-learned potential, ±0.5 kcal/mol)**

| tautomer A | tautomer B | ΔH (A to B) (kcal/mol) | ΔG (A to B) (kcal/mol) | B at equilibrium (%) |
| --- | --- | --- | --- | --- |
| CCc1nc(C(C)C)cs1 | CC=C1NC(C(C)C)=CS1 | 22.0 | 21.5 | <1 |
| CCc1nc(C(F)(F)F)cs1 | CC=C1NC(C(F)(F)F)=CS1 | 22.6 | 21.8 | <1 |
| CCc1nc(C)cs1 | CC=C1NC(C)=CS1 | 21.4 | 20.9 | <1 |